Reaction energies, calculated (gas phase, 298.15 K, machine-learned potential, ±0.7 kcal/mol)

reaction: type, reaction enthalpy (kcal/mol), Gibbs energy of reaction (kcal/mol)
C=Cc1cocc1N(C)C + O[N+](=O)[O-] ⇌ C=Cc1c(N(C)C)coc1[N+](=O)[O-] + O: nitration of the aromatic ring with nitric acid, -25.9, -24.6
C=Cc1cocc1N(C)C + BrBr ⇌ CN(C)c1cocc1C(Br)CBr: addition of bromine to the C=C bond, -26.2, -15.1
N#CC1CCCCC1=O + C#N ⇌ N#CC1CCCCC1(O)C#N: addition of hydrogen cyanide to the carbonyl group, -13.1, -1.6
N#CC1CCCCC1=O + O ⇌ N#CC1CCCCC1(O)O: hydration of the carbonyl group, -9.4, 2.6
C=C(N)COC=C[Si](C)(C)C + ClCl ⇌ C=C(N)COC=C[Si](C)(C)CCl + Cl: chlorination of a saturated carbon, -25.6, -24.7
C=C(N)COC=C[Si](C)(C)C + Br ⇌ C=C(N)COCC(Br)[Si](C)(C)C: addition of hydrogen bromide to the C=C bond, -12.8, -1.5